## Conformers (calculated, gas phase, atoms numbered as in the SMILES, hydrogens last, ±0.4 kJ/mol)

### C#C[C@@H]1CCCc2nscc2[C@@H](S(=O)(=O)CCOP(C)C)O1

conformer: shape | relative energy (kJ/mol)
1: C11-C12-S13-O14 -158°; C12-S13-C16-C17 -81°; S13-C16-C17-O18 78°; C16-C17-O18-P19 -175°; C17-O18-P19-C20 55° | 0.0
2: C11-C12-S13-O14 -177°; C12-S13-C16-C17 -83°; S13-C16-C17-O18 172°; C16-C17-O18-P19 -175°; C17-O18-P19-C20 -169° | 1.3
3: C11-C12-S13-O14 -60°; C12-S13-C16-C17 -57°; S13-C16-C17-O18 -62°; C16-C17-O18-P19 130°; C17-O18-P19-C20 -134° | 3.7
4: C11-C12-S13-O14 -51°; C12-S13-C16-C17 85°; S13-C16-C17-O18 178°; C16-C17-O18-P19 98°; C17-O18-P19-C20 152° | 10.6
5: C11-C12-S13-O14 63°; C12-S13-C16-C17 173°; S13-C16-C17-O18 -179°; C16-C17-O18-P19 -175°; C17-O18-P19-C20 -47° | 17.9

### O=C(Cl)/C=C/CO

1: O1-C2-C4-C5 -180°; C4-C5-C6-O7 0°; C5-C6-O7-H12 180° | 0.0
2: O1-C2-C4-C5 179°; C4-C5-C6-O7 -3°; C5-C6-O7-H12 -72° | 0.5
3: O1-C2-C4-C5 0°; C4-C5-C6-O7 0°; C5-C6-O7-H12 180° | 1.2
4: O1-C2-C4-C5 -3°; C4-C5-C6-O7 -4°; C5-C6-O7-H12 -71° | 1.6
5: O1-C2-C4-C5 179°; C4-C5-C6-O7 127°; C5-C6-O7-H12 -64° | 3.9

12
O=C(Cl)/C=C/CO conformer 1, 0.0 kJ/mol
O 1.607 -2.271 1.793
C 1.276 -1.155 1.558
Cl 1.843 0.171 2.625
C 0.418 -0.746 0.440
C 0.057 0.512 0.182
C -0.812 0.903 -0.961
O -1.183 -0.242 -1.698
H 0.088 -1.563 -0.184
H 0.401 1.317 0.818
H -0.263 1.618 -1.584
H -1.690 1.425 -0.565
H -1.742 0.031 -2.425

12
O=C(Cl)/C=C/CO conformer 2, 0.5 kJ/mol
O 0.805 2.651 -1.675
C 1.025 1.807 -0.868
Cl 2.550 1.861 0.069
C 0.128 0.687 -0.556
C 0.383 -0.272 0.336
C -0.553 -1.400 0.633
O -1.779 -1.339 -0.059
H -0.783 0.686 -1.138
H 1.313 -0.259 0.890
H -0.705 -1.456 1.715
H -0.078 -2.336 0.336
H -2.305 -0.630 0.316

12
O=C(Cl)/C=C/CO conformer 3, 1.2 kJ/mol
O 0.077 -0.128 -2.951
C 0.896 -0.121 -2.090
Cl 2.632 -0.195 -2.500
C 0.672 -0.054 -0.636
C -0.580 0.014 -0.178
C -0.937 0.087 1.263
O 0.237 0.077 2.048
H 1.526 -0.059 0.020
H -1.402 0.016 -0.884
H -1.585 -0.762 1.504
H -1.521 0.999 1.431
H -0.015 0.125 2.970

12
O=C(Cl)/C=C/CO conformer 4, 1.6 kJ/mol
O -2.795 0.563 -0.501
C -1.758 0.972 -0.914
Cl -1.725 2.228 -2.182
C -0.404 0.566 -0.502
C -0.259 -0.330 0.477
C 1.059 -0.822 0.980
O 2.172 -0.321 0.277
H 0.438 1.022 -0.997
H -1.147 -0.736 0.951
H 1.048 -1.916 0.990
H 1.181 -0.502 2.015
H 2.190 -0.724 -0.593

### COC(=O)c1nncc([C@@H](C)CS(N)(=O)=O)c1Cl

1: C1-O2-C3-O4 -2°; O2-C3-C5-N6 -68°; C8-C9-C10-C11 115°; C9-C10-C12-S13 60°; C10-C12-S13-N14 -77° | 0.0
2: C1-O2-C3-O4 2°; O2-C3-C5-N6 61°; C8-C9-C10-C11 118°; C9-C10-C12-S13 61°; C10-C12-S13-N14 -77° | 0.2
3: C1-O2-C3-O4 2°; O2-C3-C5-N6 65°; C8-C9-C10-C11 -55°; C9-C10-C12-S13 79°; C10-C12-S13-N14 -66° | 0.3
4: C1-O2-C3-O4 3°; O2-C3-C5-N6 54°; C8-C9-C10-C11 -60°; C9-C10-C12-S13 67°; C10-C12-S13-N14 59° | 2.5